# Isomers of C7H15N2O2P, calculated (gas phase, 298.15 K, machine-learned potential, ±0.01 eV)

| isomer | enthalpy above the lowest of these (eV) |
| --- | --- |
| C[P@](C/C=N\O)N1CCC[C@H]1O | 0.083 |
| C[P@](C/C=N\O)N1CCC[C@@H]1O | 0.082 |
| C[P@](C/C=N/O)N1CCC[C@@H]1O | 0.014 |
| C[P@](C/C=N/O)N1CCC[C@H]1O | 0.000 |